## Conformers, computed (gas phase, atoms numbered as in the SMILES, hydrogens last, ±0.1 kcal/mol)

### C[Si](C)(C)[C@@]12CCCC[C@]1(C(=O)OC1CCCC1)C[C@@H](N)C2

| conformer | shape | relative energy (kcal/mol) |
| --- | --- | --- |
| 1 | C1-Si2-C5-C6 43°; C9-C10-C11-O12 23°; C10-C11-O13-C14 179°; C11-O13-C14-C15 162°; C19-C20-N21-H52 66°; Si2 on C5 axial; C22 on C5 equatorial; C11 on C10 equatorial; C19 on C10 axial | 0.00 |
| 2 | C1-Si2-C5-C6 56°; C9-C10-C11-O12 -127°; C10-C11-O13-C14 -178°; C11-O13-C14-C15 -169°; C19-C20-N21-H52 -57°; Si2 on C5 equatorial; C22 on C5 axial; C11 on C10 axial; C19 on C10 equatorial | 0.26 |
| 3 | C1-Si2-C5-C6 156°; C9-C10-C11-O12 47°; C10-C11-O13-C14 177°; C11-O13-C14-C15 84°; C19-C20-N21-H52 180°; Si2 on C5 axial; C22 on C5 equatorial; C11 on C10 equatorial; C19 on C10 axial | 0.29 |
| 4 | C1-Si2-C5-C6 -149°; C9-C10-C11-O12 96°; C10-C11-O13-C14 176°; C11-O13-C14-C15 -165°; C19-C20-N21-H52 -60°; Si2 on C5 equatorial; C22 on C5 axial; C11 on C10 axial; C19 on C10 equatorial | 0.81 |
| 5 | C1-Si2-C5-C6 39°; C9-C10-C11-O12 35°; C10-C11-O13-C14 172°; C11-O13-C14-C15 83°; C19-C20-N21-H52 -67°; Si2 on C5 axial; C22 on C5 equatorial; C11 on C10 equatorial; C19 on C10 axial | 0.99 |

### C[Si](C)(C)[C@@]12CCCC[C@]1(C(=O)OC1CCCC1)C[C@H](N)C2

| conformer | shape | relative energy (kcal/mol) |
| --- | --- | --- |
| 1 | C1-Si2-C5-C6 -149°; C9-C10-C11-O12 101°; C10-C11-O13-C14 175°; C11-O13-C14-C15 -81°; C19-C20-N21-H52 -179°; Si2 on C5 equatorial; C22 on C5 axial; C11 on C10 axial; C19 on C10 equatorial | 0.00 |
| 2 | C1-Si2-C5-C6 158°; C9-C10-C11-O12 -144°; C10-C11-O13-C14 180°; C11-O13-C14-C15 78°; C19-C20-N21-H52 63°; Si2 on C5 axial; C22 on C5 equatorial; C11 on C10 equatorial; C19 on C10 axial | 0.56 |
| 3 | C1-Si2-C5-C6 162°; C9-C10-C11-O12 24°; C10-C11-O13-C14 180°; C11-O13-C14-C15 161°; C19-C20-N21-H52 63°; Si2 on C5 axial; C22 on C5 equatorial; C11 on C10 equatorial; C19 on C10 axial | 0.80 |
| 4 | C1-Si2-C5-C6 21°; C9-C10-C11-O12 122°; C10-C11-O13-C14 -178°; C11-O13-C14-C15 81°; C19-C20-N21-H52 63°; Si2 on C5 axial; C22 on C5 equatorial; C11 on C10 equatorial; C19 on C10 axial | 0.91 |
| 5 | C1-Si2-C5-C6 62°; C9-C10-C11-O12 -125°; C10-C11-O13-C14 -177°; C11-O13-C14-C15 -166°; C19-C20-N21-H52 -64°; Si2 on C5 equatorial; C22 on C5 axial; C11 on C10 axial; C19 on C10 equatorial | 1.39 |

### ONc1sccc1CSc1ccccc1

| conformer | shape | relative energy (kcal/mol) |
| --- | --- | --- |
| 1 | H16-O1-N2-C3 122°; O1-N2-C3-S4 -15°; C6-C7-C8-S9 113°; C7-C8-S9-C10 -54°; C8-S9-C10-C11 89° | 0.00 |
| 2 | H16-O1-N2-C3 105°; O1-N2-C3-S4 143°; C6-C7-C8-S9 122°; C7-C8-S9-C10 -49°; C8-S9-C10-C11 90° | 1.49 |
| 3 | H16-O1-N2-C3 88°; O1-N2-C3-S4 82°; C6-C7-C8-S9 -99°; C7-C8-S9-C10 -178°; C8-S9-C10-C11 102° | 1.60 |
| 4 | H16-O1-N2-C3 99°; O1-N2-C3-S4 -144°; C6-C7-C8-S9 65°; C7-C8-S9-C10 61°; C8-S9-C10-C11 -79° | 2.00 |
| 5 | H16-O1-N2-C3 43°; O1-N2-C3-S4 -115°; C6-C7-C8-S9 61°; C7-C8-S9-C10 60°; C8-S9-C10-C11 97° | 2.03 |

### CC(C)(C)[C@H]1C=C[C@@H](Oc2ccccc2)C=C1

| conformer | shape | relative energy (kcal/mol) |
| --- | --- | --- |
| 1 | C1-C2-C5-C6 -62°; C7-C8-O9-C10 -79°; C8-O9-C10-C11 0° | 0.00 |
| 2 | C1-C2-C5-C6 -65°; C7-C8-O9-C10 -158°; C8-O9-C10-C11 179° | 0.04 |
| 3 | C1-C2-C5-C6 58°; C7-C8-O9-C10 64°; C8-O9-C10-C11 -179° | 1.17 |
| 4 | C1-C2-C5-C6 178°; C7-C8-O9-C10 -69°; C8-O9-C10-C11 127° | 1.31 |

### NC(=O)OB(O)c1nc([N+](=O)[O-])c(C(=O)O)nc1N

| conformer | shape | relative energy (kcal/mol) |
| --- | --- | --- |
| 1 | H20-N1-C2-O3 179°; N1-C2-O4-B5 180°; C2-O4-B5-O6 0°; O4-B5-O6-H22 0°; O4-B5-C7-N8 -1°; hydrogen bond O6-H···O3 1.80 Å; hydrogen bond N19-H···O6 2.02 Å | 0.00 |
| 2 | H20-N1-C2-O3 -179°; N1-C2-O4-B5 -179°; C2-O4-B5-O6 0°; O4-B5-O6-H22 0°; O4-B5-C7-N8 1°; hydrogen bond O6-H···O3 1.79 Å; hydrogen bond O16-H···N17 2.00 Å; hydrogen bond N19-H···O6 2.01 Å | 0.08 |
| 3 | H20-N1-C2-O3 161°; N1-C2-O4-B5 136°; C2-O4-B5-O6 151°; O4-B5-O6-H22 -6°; O4-B5-C7-N8 -12°; hydrogen bond N19-H···O6 2.09 Å | 5.91 |